Tautomeric equilibria (computed, isolated molecules, 298.15 K, ±0.4 kcal/mol):

tautomer A,tautomer B,ΔH (A to B) (kcal/mol),ΔG (A to B) (kcal/mol)
COC(S)=C=[N+]([O-])O,COC(=S)C[N+](=O)[O-],-48.2,-47.2
COC(S)=C[N+](=O)[O-],COC(=S)C[N+](=O)[O-],-9.4,-10.0
COC(=S)C=[N+]([O-])O,COC(=S)C[N+](=O)[O-],-8.9,-9.1
CSCC=CO,CSCCC=O,-5.3,-6.1
Cn1ncc(=N)[nH]1,Cn1ncc(N)n1,-26.2,-27.3
C=CC(CN)CC(=N)O,C=CC(CN)CC(N)=O,-11.5,-12.1
C=CC(C=C(N)O)CN,C=CC(CN)CC(N)=O,-21.4,-21.3
CCCC=NC=C(N)O,CCCC=NCC(N)=O,-16.1,-16.6
CCCC=NCC(=N)O,CCCC=NCC(N)=O,-12.6,-12.9
S=c1[nH]nco1,Sc1nnco1,5.1,4.6
CNS(=O)(=O)C=CO,CNS(=O)(=O)CC=O,-1.7,-2.6
CCCC#CC=CO,CCCC#CCC=O,-1.3,-1.8
COC(=CO)CC(F)F,COC(C=O)CC(F)F,-5.3,-6.0
CC(=CO)N=[N+]=[N-],CC(C=O)N=[N+]=[N-],-1.8,-2.4
C=C(O)BCC(C)C,CC(=O)BCC(C)C,-3.6,-4.3
O=NCC1CCCCN1,ON=CC1CCCCN1,-14.5,-14.4